## Effects of one substituent, calculated (isolated molecules, 298.15 K, machine-learned potential, ±2 kJ/mol)

### Bond dissociation enthalpy

substituent	molecule	product	bond dissociation enthalpy (kJ/mol)
phenyl	NC(C(=O)OCC=O)c1ccccc1	NC(C([O])=O)c1ccccc1 + [CH2]C=O	335.4
carboxy	NC(C(=O)O)C(=O)OCC=O	NC(C([O])=O)C(=O)O + [CH2]C=O	343.6
fluoro	NC(F)C(=O)OCC=O	NC(F)C([O])=O + [CH2]C=O	343.7
carbamoyl	NC(=O)C(N)C(=O)OCC=O	NC(=O)C(N)C([O])=O + [CH2]C=O	344.7
chloro	NC(Cl)C(=O)OCC=O	NC(Cl)C([O])=O + [CH2]C=O	346.2
methylsulfonyl	CS(=O)(=O)C(N)C(=O)OCC=O	CS(=O)(=O)C(N)C([O])=O + [CH2]C=O	347.0
bromo	NC(Br)C(=O)OCC=O	NC(Br)C([O])=O + [CH2]C=O	347.3
nitro	NC(C(=O)OCC=O)[N+](=O)[O-]	NC(C([O])=O)[N+](=O)[O-] + [CH2]C=O	349.8

### Deprotonation enthalpy

substituent	molecule	product	deprotonation enthalpy (kJ/mol)
formyl	O=CCC(=O)CC(=O)O	O=C[CH-]C(=O)CC(=O)O	1329.1
4-(trifluoromethyl)phenyl	O=C(O)CC(=O)Cc1ccc(C(F)(F)F)cc1	O=C(O)CC(=O)[CH-]c1ccc(C(F)(F)F)cc1	1341.9
methoxycarbonyl	COC(=O)CC(=O)CC(=O)O	COC(=O)[CH-]C(=O)CC(=O)O	1351.3
dihydroxyboryl	O=C(O)CC(=O)CB(O)O	O=C(O)CC(=O)[CH-]B(O)O	1354.9
carbamoyl	NC(=O)CC(=O)CC(=O)O	NC(=O)[CH-]C(=O)CC(=O)O	1364.4
2-thienyl	O=C(O)CC(=O)Cc1cccs1	O=C(O)CC(=O)[CH-]c1cccs1	1379.0
hydroxymethyl	O=C(O)CC(=O)CCO	O=C(O)CC(=O)[CH-]CO	1395.0
dimethylamino	CN(C)CC(=O)CC(=O)O	CN(C)[CH-]C(=O)CC(=O)O	1500.9